Computed bond strengths (isolated molecules, 298.15 K, from a machine-learned potential, ±0.6 kcal/mol):

OC(c1ccnnc1)C1CCCCCN1

bond: radicals formed | bond dissociation enthalpy (kcal/mol)
C-O: hydroxyl radical ([OH]) + [CH](c1ccnnc1)C1CCCCCN1 | 88.9
C-C: O[CH]C1CCCCCN1 + [c]1ccnnc1 | 98.0
C-C: O[CH]c1ccnnc1 + [CH]1CCCCCN1 | 68.6
O-H: [O]C(c1ccnnc1)C1CCCCCN1 + hydrogen atom ([H]) | 108.7
C-H: O[C](c1ccnnc1)C1CCCCCN1 + hydrogen atom ([H]) | 81.4
C-H: OC(c1[c]cnnc1)C1CCCCCN1 + hydrogen atom ([H]) | 111.3
C-H: OC(c1c[c]nnc1)C1CCCCCN1 + hydrogen atom ([H]) | 108.7
C-H: OC(c1[c]nncc1)C1CCCCCN1 + hydrogen atom ([H]) | 107.6
C-H: OC([C]1CCCCCN1)c1ccnnc1 + hydrogen atom ([H]) | 90.0
C-H: OC(c1ccnnc1)C1[CH]CCCCN1 + hydrogen atom ([H]) | 96.4
C-H: OC(c1ccnnc1)C1C[CH]CCCN1 + hydrogen atom ([H]) | 98.5
C-H: OC(c1ccnnc1)C1CC[CH]CCN1 + hydrogen atom ([H]) | 97.3
C-H: OC(c1ccnnc1)C1CCC[CH]CN1 + hydrogen atom ([H]) | 96.6
C-H: OC(c1ccnnc1)C1CCCC[CH]N1 + hydrogen atom ([H]) | 93.2
N-H: OC(c1ccnnc1)C1CCCCC[N]1 + hydrogen atom ([H]) | 94.5

OC(c1ccsc1)C1CCCCC1

C-O: hydroxyl radical ([OH]) + [CH](c1ccsc1)C1CCCCC1 | 84.3
C-C: O[CH]C1CCCCC1 + [c]1ccsc1 | 103.1
C-C: O[CH]c1ccsc1 + [CH]1CCCCC1 | 76.1
O-H: [O]C(c1ccsc1)C1CCCCC1 + hydrogen atom ([H]) | 106.6
C-H: O[C](c1ccsc1)C1CCCCC1 + hydrogen atom ([H]) | 85.1
C-H: OC(c1[c]csc1)C1CCCCC1 + hydrogen atom ([H]) | 115.8
C-H: OC(c1c[c]sc1)C1CCCCC1 + hydrogen atom ([H]) | 117.4
C-H: OC(c1[c]scc1)C1CCCCC1 + hydrogen atom ([H]) | 117.9
C-H: OC([C]1CCCCC1)c1ccsc1 + hydrogen atom ([H]) | 98.5
C-H: OC(c1ccsc1)C1[CH]CCCC1 + hydrogen atom ([H]) | 99.3
C-H: OC(c1ccsc1)C1C[CH]CCC1 + hydrogen atom ([H]) | 98.9
C-H: OC(c1ccsc1)C1CC[CH]CC1 + hydrogen atom ([H]) | 99.1

OC(c1cnc2ccccc2n1)C1c2ccccc2NCC1Cl

C-O: hydroxyl radical ([OH]) + ClC1CNc2ccccc2C1[CH]c1cnc2ccccc2n1 | 84.1
C-C: O[CH]C1c2ccccc2NCC1Cl + [c]1cnc2ccccc2n1 | 96.4
C-C: O[CH]c1cnc2ccccc2n1 + ClC1[CH]c2ccccc2NC1 | 54.4
C-Cl: OC(c1cnc2ccccc2n1)C1[CH]CNc2ccccc21 + chlorine atom ([Cl]) | 83.9
O-H: [O]C(c1cnc2ccccc2n1)C1c2ccccc2NCC1Cl + hydrogen atom ([H]) | 108.2
C-H: O[C](c1cnc2ccccc2n1)C1c2ccccc2NCC1Cl + hydrogen atom ([H]) | 79.4
C-H: OC(c1[c]nc2ccccc2n1)C1c2ccccc2NCC1Cl + hydrogen atom ([H]) | 106.9
C-H: OC(c1cnc2[c]cccc2n1)C1c2ccccc2NCC1Cl + hydrogen atom ([H]) | 116.1
C-H: OC(c1cnc2c[c]ccc2n1)C1c2ccccc2NCC1Cl + hydrogen atom ([H]) | 112.4
C-H: OC(c1cnc2cc[c]cc2n1)C1c2ccccc2NCC1Cl + hydrogen atom ([H]) | 112.4
C-H: OC(c1cnc2ccc[c]c2n1)C1c2ccccc2NCC1Cl + hydrogen atom ([H]) | 114.8
C-H: OC([C]1c2ccccc2NCC1Cl)c1cnc2ccccc2n1 + hydrogen atom ([H]) | 83.2
C-H: OC(c1cnc2ccccc2n1)C1c2[c]cccc2NCC1Cl + hydrogen atom ([H]) | 112.0
C-H: OC(c1cnc2ccccc2n1)C1c2c[c]ccc2NCC1Cl + hydrogen atom ([H]) | 114.9
C-H: OC(c1cnc2ccccc2n1)C1c2cc[c]cc2NCC1Cl + hydrogen atom ([H]) | 111.9
C-H: OC(c1cnc2ccccc2n1)C1c2ccc[c]c2NCC1Cl + hydrogen atom ([H]) | 113.2
N-H: OC(c1cnc2ccccc2n1)C1c2ccccc2[N]CC1Cl + hydrogen atom ([H]) | 88.1
C-H: OC(c1cnc2ccccc2n1)C1c2ccccc2N[CH]C1Cl + hydrogen atom ([H]) | 84.4
C-H: OC(c1cnc2ccccc2n1)C1[C](Cl)CNc2ccccc21 + hydrogen atom ([H]) | 94.1

OC(c1cncnc1)C1CCCCC1

C-O: hydroxyl radical ([OH]) + [CH](c1cncnc1)C1CCCCC1 | 83.6
C-C: O[CH]C1CCCCC1 + [c]1cncnc1 | 101.3
C-C: O[CH]c1cncnc1 + [CH]1CCCCC1 | 75.0
O-H: [O]C(c1cncnc1)C1CCCCC1 + hydrogen atom ([H]) | 106.4
C-H: O[C](c1cncnc1)C1CCCCC1 + hydrogen atom ([H]) | 84.0
C-H: OC(c1[c]ncnc1)C1CCCCC1 + hydrogen atom ([H]) | 106.4
C-H: OC(c1cn[c]nc1)C1CCCCC1 + hydrogen atom ([H]) | 109.1
C-H: OC([C]1CCCCC1)c1cncnc1 + hydrogen atom ([H]) | 97.6
C-H: OC(c1cncnc1)C1[CH]CCCC1 + hydrogen atom ([H]) | 99.4
C-H: OC(c1cncnc1)C1C[CH]CCC1 + hydrogen atom ([H]) | 99.0
C-H: OC(c1cncnc1)C1CC[CH]CC1 + hydrogen atom ([H]) | 99.2

OC(c1ncc[nH]1)c1csc2cnccc12

C-O: hydroxyl radical ([OH]) + [CH](c1ncc[nH]1)c1csc2cnccc12 | 79.7
C-C: O[CH]c1csc2cnccc12 + [c]1ncc[nH]1 | 95.6
C-C: O[CH]c1ncc[nH]1 + [c]1csc2cnccc12 | 91.5
O-H: [O]C(c1ncc[nH]1)c1csc2cnccc12 + hydrogen atom ([H]) | 108.4
C-H: O[C](c1ncc[nH]1)c1csc2cnccc12 + hydrogen atom ([H]) | 77.1
C-H: OC(c1n[c]c[nH]1)c1csc2cnccc12 + hydrogen atom ([H]) | 118.2
C-H: OC(c1nc[c][nH]1)c1csc2cnccc12 + hydrogen atom ([H]) | 120.8
N-H: OC(C1=NC=C[N]1)c1csc2cnccc12 + hydrogen atom ([H]) | 95.7
C-H: OC(c1ncc[nH]1)c1[c]sc2cnccc12 + hydrogen atom ([H]) | 117.2
C-H: OC(c1ncc[nH]1)c1csc2[c]nccc12 + hydrogen atom ([H]) | 106.7
C-H: OC(c1ncc[nH]1)c1csc2cn[c]cc12 + hydrogen atom ([H]) | 108.5
C-H: OC(c1ncc[nH]1)c1csc2cnc[c]c12 + hydrogen atom ([H]) | 112.4